## Enthalpies of homolysis (calculated, isolated molecules, 298.15 K, ±1.9 kJ/mol)

### NCC1CCN=N1

| bond | radicals formed | enthalpy of homolysis (kJ/mol) |
| --- | --- | --- |
| C-N | amino radical, [NH2] + [CH2]C1CCN=N1 | 366 |
| C-C | [CH2]N + [CH]1CCN=N1 | 295 |
| N-H | [NH]CC1CCN=N1 + hydrogen atom, [H] | 421 |
| C-H | N[CH]C1CCN=N1 + hydrogen atom, [H] | 386 |
| C-H | NC[C]1CCN=N1 + hydrogen atom, [H] | 354 |
| C-H | NCC1[CH]CN=N1 + hydrogen atom, [H] | 415 |
| C-H | NCC1C[CH]N=N1 + hydrogen atom, [H] | 358 |

### O=[N+]([O-])c1ccc(C2CCN=N2)cc1

| bond | radicals formed | enthalpy of homolysis (kJ/mol) |
| --- | --- | --- |
| C-C | O=[N+]([O-])c1cc[c]cc1 + [CH]1CCN=N1 | 373 |
| C-H | O=[N+]([O-])c1[c]cc(C2CCN=N2)cc1 + hydrogen atom, [H] | 484 |
| C-H | O=[N+]([O-])c1c[c]c(C2CCN=N2)cc1 + hydrogen atom, [H] | 474 |
| C-H | O=[N+]([O-])c1ccc([C]2CCN=N2)cc1 + hydrogen atom, [H] | 319 |
| C-H | O=[N+]([O-])c1ccc(C2[CH]CN=N2)cc1 + hydrogen atom, [H] | 414 |
| C-H | O=[N+]([O-])c1ccc(C2C[CH]N=N2)cc1 + hydrogen atom, [H] | 361 |
| C-N | O=[N+][O-] + [c]1ccc(C2CCN=N2)cc1 | 308 |

### OB(O)C1CCN=N1

| bond | radicals formed | enthalpy of homolysis (kJ/mol) |
| --- | --- | --- |
| B-O | hydroxyl radical, [OH] + O[B]C1CCN=N1 | 632 |
| C-B | O[B]O + [CH]1CCN=N1 | 377 |
| O-H | [O]B(O)C1CCN=N1 + hydrogen atom, [H] | 484 |
| C-H | OB(O)[C]1CCN=N1 + hydrogen atom, [H] | 337 |
| C-H | OB(O)C1[CH]CN=N1 + hydrogen atom, [H] | 408 |
| C-H | OB(O)C1C[CH]N=N1 + hydrogen atom, [H] | 355 |